Calculated isomers of C8H17NO2 (gas phase, 298.15 K, ±0.5 kcal/mol)

isomer: ΔH relative to the lowest isomer listed (kcal/mol)
CC(=O)CC[C@H](CO)N(C)C: 31.9
CC(C)(C)C[C@H](CO)C(N)=O: 0.0